Calculated conformers (isolated molecules, atoms numbered as in the SMILES, hydrogens last, ±0.1 kcal/mol):

O=C(O)/C=C/C=C/C=C\C1CCC1:

| conformer | shape | relative energy (kcal/mol) |
| --- | --- | --- |
| 1 | O1-C2-O3-H14 0°; O1-C2-C4-C5 0°; C4-C5-C6-C7 179°; C6-C7-C8-C9 179°; C8-C9-C10-C11 130° | 0.00 |
| 2 | O1-C2-O3-H14 0°; O1-C2-C4-C5 180°; C4-C5-C6-C7 180°; C6-C7-C8-C9 -180°; C8-C9-C10-C11 -130° | 0.37 |
| 3 | O1-C2-O3-H14 0°; O1-C2-C4-C5 0°; C4-C5-C6-C7 -180°; C6-C7-C8-C9 -179°; C8-C9-C10-C11 81° | 1.88 |
| 4 | O1-C2-O3-H14 0°; O1-C2-C4-C5 180°; C4-C5-C6-C7 180°; C6-C7-C8-C9 -180°; C8-C9-C10-C11 82° | 2.24 |
| 5 | O1-C2-O3-H14 0°; O1-C2-C4-C5 0°; C4-C5-C6-C7 180°; C6-C7-C8-C9 180°; C8-C9-C10-C11 -54° | 2.72 |

O=C(O)/C=C/C=C\C=C/C1CCC1:

| conformer | shape | relative energy (kcal/mol) |
| --- | --- | --- |
| 1 | O1-C2-O3-H14 0°; O1-C2-C4-C5 0°; C4-C5-C6-C7 -180°; C6-C7-C8-C9 179°; C8-C9-C10-C11 129° | 0.00 |
| 2 | O1-C2-O3-H14 0°; O1-C2-C4-C5 -178°; C4-C5-C6-C7 -179°; C6-C7-C8-C9 179°; C8-C9-C10-C11 -128° | 0.39 |
| 3 | O1-C2-O3-H14 0°; O1-C2-C4-C5 -180°; C4-C5-C6-C7 -180°; C6-C7-C8-C9 178°; C8-C9-C10-C11 178° | 1.21 |
| 4 | O1-C2-O3-H14 0°; O1-C2-C4-C5 0°; C4-C5-C6-C7 -180°; C6-C7-C8-C9 180°; C8-C9-C10-C11 -179° | 1.80 |
| 5 | O1-C2-O3-H14 0°; O1-C2-C4-C5 -180°; C4-C5-C6-C7 180°; C6-C7-C8-C9 180°; C8-C9-C10-C11 178° | 2.19 |

O=C(O)/C=C/C=C/C=C/CC(=O)O:

| conformer | shape | relative energy (kcal/mol) |
| --- | --- | --- |
| 1 | O1-C2-O3-H14 0°; O1-C2-C4-C5 -1°; C4-C5-C6-C7 179°; C6-C7-C8-C9 179°; C8-C9-C10-C11 130° | 0.00 |
| 2 | O1-C2-O3-H14 0°; O1-C2-C4-C5 -180°; C4-C5-C6-C7 -180°; C6-C7-C8-C9 -180°; C8-C9-C10-C11 -130° | 0.32 |
| 3 | O1-C2-O3-H14 0°; O1-C2-C4-C5 0°; C4-C5-C6-C7 -179°; C6-C7-C8-C9 -179°; C8-C9-C10-C11 -116° | 0.33 |
| 4 | O1-C2-O3-H14 0°; O1-C2-C4-C5 180°; C4-C5-C6-C7 -179°; C6-C7-C8-C9 -179°; C8-C9-C10-C11 -117° | 0.71 |

O=C(O)/C=C/C=C\C=C\CC(=O)O:

| conformer | shape | relative energy (kcal/mol) |
| --- | --- | --- |
| 1 | O1-C2-O3-H14 0°; O1-C2-C4-C5 0°; C4-C5-C6-C7 -179°; C6-C7-C8-C9 179°; C8-C9-C10-C11 128° | 0.00 |
| 2 | O1-C2-O3-H14 0°; O1-C2-C4-C5 2°; C4-C5-C6-C7 -179°; C6-C7-C8-C9 180°; C8-C9-C10-C11 119° | 0.49 |
| 3 | O1-C2-O3-H14 0°; O1-C2-C4-C5 179°; C4-C5-C6-C7 179°; C6-C7-C8-C9 -179°; C8-C9-C10-C11 -117° | 0.89 |
| 4 | O1-C2-O3-H14 0°; O1-C2-C4-C5 -1°; C4-C5-C6-C7 -180°; C6-C7-C8-C9 179°; C8-C9-C10-C11 -4° | 1.76 |
| 5 | O1-C2-O3-H14 0°; O1-C2-C4-C5 178°; C4-C5-C6-C7 38°; C6-C7-C8-C9 -176°; C8-C9-C10-C11 129° | 3.78 |

O=C(O)/C=C/C=C\C=C/CO:

| conformer | shape | relative energy (kcal/mol) |
| --- | --- | --- |
| 1 | O1-C2-O3-H12 0°; O1-C2-C4-C5 0°; C4-C5-C6-C7 -180°; C6-C7-C8-C9 -180°; C8-C9-C10-O11 -121° | 0.00 |
| 2 | O1-C2-O3-H12 0°; O1-C2-C4-C5 -180°; C4-C5-C6-C7 180°; C6-C7-C8-C9 180°; C8-C9-C10-O11 121° | 0.42 |
| 3 | O1-C2-O3-H12 0°; O1-C2-C4-C5 0°; C4-C5-C6-C7 179°; C6-C7-C8-C9 179°; C8-C9-C10-O11 135° | 0.93 |
| 4 | O1-C2-O3-H12 0°; O1-C2-C4-C5 180°; C4-C5-C6-C7 179°; C6-C7-C8-C9 180°; C8-C9-C10-O11 136° | 1.30 |
| 5 | O1-C2-O3-H12 0°; O1-C2-C4-C5 0°; C4-C5-C6-C7 180°; C6-C7-C8-C9 180°; C8-C9-C10-O11 -1° | 1.52 |

O=C(O)/C=C/C=C\C=C/Cc1ccccc1:

| conformer | shape | relative energy (kcal/mol) |
| --- | --- | --- |
| 1 | O1-C2-O3-H17 0°; O1-C2-C4-C5 0°; C4-C5-C6-C7 180°; C6-C7-C8-C9 -179°; C8-C9-C10-C11 -117° | 0.00 |
| 2 | O1-C2-O3-H17 0°; O1-C2-C4-C5 -180°; C4-C5-C6-C7 180°; C6-C7-C8-C9 179°; C8-C9-C10-C11 117° | 0.38 |
| 3 | O1-C2-O3-H17 0°; O1-C2-C4-C5 -1°; C4-C5-C6-C7 -180°; C6-C7-C8-C9 179°; C8-C9-C10-C11 -70° | 1.05 |
| 4 | O1-C2-O3-H17 0°; O1-C2-C4-C5 180°; C4-C5-C6-C7 179°; C6-C7-C8-C9 -179°; C8-C9-C10-C11 -170° | 1.37 |
| 5 | O1-C2-O3-H17 0°; O1-C2-C4-C5 179°; C4-C5-C6-C7 178°; C6-C7-C8-C9 -177°; C8-C9-C10-C11 -86° | 1.52 |